Computed reaction enthalpies from bond strengths (gas phase, 298.15 K, bond dissociation enthalpies in kJ/mol, ±2 kJ/mol):

CN(CN)C(=O)CCN + F -> CF + NCCC(=O)NCN; broken C-N in CN(CN)C(=O)CCN 373, F-H in F 570; formed C-F in CF 461, N-H in NCCC(=O)NCN 456; ΔH 943 - 917 = 26 kJ/mol